**Tautomers (calculated, gas phase, 298.15 K, ±0.018 eV)**

| tautomer A | tautomer B | ΔH (A to B) (eV) | ΔG (A to B) (eV) |
| --- | --- | --- | --- |
| N=C(O)COP(=O)(O)O | NC(=O)COP(=O)(O)O | -0.653 | -0.613 |
| NC(O)=COP(=O)(O)O | NC(=O)COP(=O)(O)O | -1.089 | -1.046 |